Computed reaction thermochemistry (isolated molecules, 298.15 K, ±0.8 kcal/mol)

reaction: reaction enthalpy (kcal/mol)
CN(C)C1CCCC1=O + chlorine (ClCl) -> CN(C)C1CC(Cl)CC1=O + hydrogen chloride (Cl): -30.7
CN(C)C1CCCC1=O + water (O) -> CN(C)C1CCCC1(O)O: -7.5
CN(C)C1CCCC1=O + hydrogen ([H][H]) -> CN(C)C1CCCC1O: -16.8
CN(C)C1CCCC1=O + hydroxylamine (NO) -> CN(C)C1CCCC1=NO + water (O): -11.3
CN(C)C1CCCC1=O + methanol (CO) -> COC1(O)CCCC1N(C)C: -11.6
CN(C)C1CCCC1=O + methylamine (CN) -> CN=C1CCCC1N(C)C + water (O): -1.4
CN(C)C1CCCC1=O + hydrogen cyanide (C#N) -> CN(C)C1CCCC1(O)C#N: -14.3
CN(C)C1CCCC1=O + chlorine (ClCl) -> CN(C)C1C(=O)CCC1Cl + hydrogen chloride (Cl): -30.1
COCNS(=O)(=O)c1cccc(C(C)=O)c1 + nitric acid (O[N+](=O)[O-]) -> COCNS(=O)(=O)c1cccc(C(C)=O)c1[N+](=O)[O-] + water (O): -20.2
COCNS(=O)(=O)c1cccc(C(C)=O)c1 + water (O) -> COCNS(=O)(=O)c1cccc(C(C)(O)O)c1: -3.3
COCNS(=O)(=O)c1cccc(C(C)=O)c1 + chlorine (ClCl) -> COCNS(=O)(=O)c1ccc(Cl)c(C(C)=O)c1 + hydrogen chloride (Cl): -25.1
COCNS(=O)(=O)c1cccc(C(C)=O)c1 + hydrogen ([H][H]) -> COCNS(=O)(=O)c1cccc(C(C)O)c1: -12.2
COCNS(=O)(=O)c1cccc(C(C)=O)c1 + chlorine (ClCl) -> COCNS(=O)(=O)c1cc(Cl)cc(C(C)=O)c1 + hydrogen chloride (Cl): -27.9
COCNS(=O)(=O)c1cccc(C(C)=O)c1 + hydrogen cyanide (C#N) -> COCNS(=O)(=O)c1cccc(C(C)(O)C#N)c1: -7.3
COCNS(=O)(=O)c1cccc(C(C)=O)c1 + hydroxylamine (NO) -> COCNS(=O)(=O)c1cccc(C(C)=NO)c1 + water (O): -10.1
COCNS(=O)(=O)c1cccc(C(C)=O)c1 + methane (C) -> acetaldehyde (CC=O) + COCNS(=O)(=O)c1cccc(C)c1: 9.0
FC(F)c1ccc(-c2cccs2)s1 + nitric acid (O[N+](=O)[O-]) -> O=[N+]([O-])c1csc(-c2ccc(C(F)F)s2)c1 + water (O): -28.0
FC(F)c1ccc(-c2cccs2)s1 + chlorine (ClCl) -> FC(F)c1ccc(-c2ccc(Cl)s2)s1 + hydrogen chloride (Cl): -24.5
FC(F)c1ccc(-c2cccs2)s1 + methane (C) -> Cc1ccc(-c2cccs2)s1 + FCF: 4.5
FC(F)c1ccc(-c2cccs2)s1 + nitric acid (O[N+](=O)[O-]) -> O=[N+]([O-])c1cc(-c2cccs2)sc1C(F)F + water (O): -26.4
FC(F)c1ccc(-c2cccs2)s1 + chlorine (ClCl) -> FC(F)c1cc(Cl)c(-c2cccs2)s1 + hydrogen chloride (Cl): -26.5
FC(F)c1ccc(-c2cccs2)s1 + chlorine (ClCl) -> FC(F)(Cl)c1ccc(-c2cccs2)s1 + hydrogen chloride (Cl): -28.5